# Acidities, calculated (gas phase, 298.15 K, machine-learned potential, ±2 kJ/mol)

## O=C(O)c1cccc(S(=O)(=O)NCO)c1

| ion formed | atom | deprotonation enthalpy (kJ/mol) |
| --- | --- | --- |
| O=C([O-])c1cccc(S(=O)(=O)NCO)c1 | O | 1381 |
| O=C(O)c1cccc(S(=O)(=O)[N-]CO)c1 | N | 1398 |

## CC(=O)OBCN(C)C

| ion formed | atom | deprotonation enthalpy (kJ/mol) |
| --- | --- | --- |
| [CH2-]C(=O)OBCN(C)C | C | 1505 |

## COC(Cl)CCB(O)O

| ion formed | atom | deprotonation enthalpy (kJ/mol) |
| --- | --- | --- |
| COC(Cl)CCB([O-])O | O | 1477 |

## C#CCCC(=O)OC(C)COC

| ion formed | atom | deprotonation enthalpy (kJ/mol) |
| --- | --- | --- |
| C#CC[CH-]C(=O)OC(C)COC | C | 1526 |
| [C-]#CCCC(=O)OC(C)COC | C | 1574 |

## CC(C)c1c(C(O)C(C)O)c(OC(F)(F)F)cc2ccccc12

| ion formed | atom | deprotonation enthalpy (kJ/mol) |
| --- | --- | --- |
| CC(C)c1c(C([O-])C(C)O)c(OC(F)(F)F)cc2ccccc12 | O | 1461 |
| CC(C)c1c(C(O)C(C)[O-])c(OC(F)(F)F)cc2ccccc12 | O | 1462 |